Calculated effects of one substituent (isolated molecules, 298.15 K, machine-learned potential, ±2 kJ/mol)

**Bond dissociation enthalpy**

substituent	molecule	product	bond dissociation enthalpy (kJ/mol)
methylsulfinyl	CS(=O)COCOCc1ccncc1	CS(=O)COC[O] + [CH2]c1ccncc1	299.5
bromo	BrCOCOCc1ccncc1	[O]COCBr + [CH2]c1ccncc1	303.4
methoxy	COCOCOCc1ccncc1	COCOC[O] + [CH2]c1ccncc1	304.4
H	COCOCc1ccncc1	COC[O] + [CH2]c1ccncc1	305.6
dimethylphosphino	CP(C)COCOCc1ccncc1	CP(C)COC[O] + [CH2]c1ccncc1	307.0
phenyl	c1ccc(COCOCc2ccncc2)cc1	[O]COCc1ccccc1 + [CH2]c1ccncc1	308.0

substituent	molecule	product	bond dissociation enthalpy (kJ/mol)
methyl	Cc1ccc(S(C)(=O)=O)nn1	Cc1c[c]c(S(C)(=O)=O)nn1 + [H]	476.2
isopropyl	CC(C)c1ccc(S(C)(=O)=O)nn1	CC(C)c1c[c]c(S(C)(=O)=O)nn1 + [H]	476.3
dimethylamino	CN(C)c1ccc(S(C)(=O)=O)nn1	CN(C)c1c[c]c(S(C)(=O)=O)nn1 + [H]	476.9
H	CS(=O)(=O)c1cccnn1	CS(=O)(=O)c1[c]ccnn1 + [H]	477.0
benzyl	CS(=O)(=O)c1ccc(Cc2ccccc2)nn1	CS(=O)(=O)c1[c]cc(Cc2ccccc2)nn1 + [H]	477.0
phenyl	CS(=O)(=O)c1ccc(-c2ccccc2)nn1	CS(=O)(=O)c1[c]cc(-c2ccccc2)nn1 + [H]	477.4
cyclopropyl	CS(=O)(=O)c1ccc(C2CC2)nn1	CS(=O)(=O)c1[c]cc(C2CC2)nn1 + [H]	477.7
acetyl	CC(=O)c1ccc(S(C)(=O)=O)nn1	CC(=O)c1c[c]c(S(C)(=O)=O)nn1 + [H]	478.6
chloro	CS(=O)(=O)c1ccc(Cl)nn1	CS(=O)(=O)c1[c]cc(Cl)nn1 + [H]	478.9
methoxy	COc1ccc(S(C)(=O)=O)nn1	COc1c[c]c(S(C)(=O)=O)nn1 + [H]	479.0
methoxycarbonyl	COC(=O)c1ccc(S(C)(=O)=O)nn1	COC(=O)c1c[c]c(S(C)(=O)=O)nn1 + [H]	479.1
mercapto	CS(=O)(=O)c1ccc(S)nn1	CS(=O)(=O)c1[c]cc(S)nn1 + [H]	479.2
hydroxymethyl	CS(=O)(=O)c1ccc(CO)nn1	CS(=O)(=O)c1[c]cc(CO)nn1 + [H]	480.1
carbamoyl	CS(=O)(=O)c1ccc(C(N)=O)nn1	CS(=O)(=O)c1[c]cc(C(N)=O)nn1 + [H]	480.1
acetamido	CC(=O)Nc1ccc(S(C)(=O)=O)nn1	CC(=O)Nc1c[c]c(S(C)(=O)=O)nn1 + [H]	480.3
cyano	CS(=O)(=O)c1ccc(C#N)nn1	CS(=O)(=O)c1[c]cc(C#N)nn1 + [H]	480.5
hydroxy	CS(=O)(=O)c1ccc(O)nn1	CS(=O)(=O)c1[c]cc(O)nn1 + [H]	480.7
trifluoromethyl	CS(=O)(=O)c1ccc(C(F)(F)F)nn1	CS(=O)(=O)c1[c]cc(C(F)(F)F)nn1 + [H]	481.2
methylsulfonyl	CS(=O)(=O)c1ccc(S(C)(=O)=O)nn1	CS(=O)(=O)c1[c]cc(S(C)(=O)=O)nn1 + [H]	481.4
carboxy	CS(=O)(=O)c1ccc(C(=O)O)nn1	CS(=O)(=O)c1[c]cc(C(=O)O)nn1 + [H]	482.3

**Deprotonation enthalpy**

substituent	molecule	product	deprotonation enthalpy (kJ/mol)
nitro	O=[N+]([O-])C1CCCC1 (nitrocyclopentane)	O=[N+]([O-])[C-]1CCCC1	1487.2
azidocarbonyl	[N-]=[N+]=NC(=O)C1CCCC1	[N-]=[N+]=NC(=O)[C-]1CCCC1	1492.0
peroxycarboxy	O=C(OO)C1CCCC1	O=C(OO)[C-]1CCCC1	1505.6
formyl	O=CC1CCCC1 (formylcyclopentane)	O=C[C-]1CCCC1	1529.3
acetyl	CC(=O)C1CCCC1 (acetylcyclopentane)	CC(=O)[C-]1CCCC1	1540.7
carboxy	O=C(O)C1CCCC1 (carboxycyclopentane)	O=C(O)[C-]1CCCC1	1544.9
methylsulfonyl	CS(=O)(=O)C1CCCC1 (methylsulfonylcyclopentane)	CS(=O)(=O)[C-]1CCCC1	1554.8
methoxycarbonyl	COC(=O)C1CCCC1 (methoxycarbonylcyclopentane)	COC(=O)[C-]1CCCC1	1556.8
carbamoyl	NC(=O)C1CCCC1 (carbamoylcyclopentane)	NC(=O)[C-]1CCCC1	1568.7
cyano	N#CC1CCCC1 (cyanocyclopentane)	N#C[C-]1CCCC1	1574.1